# Acidities, computed (isolated molecules, 298.15 K, from a machine-learned potential, ±0.6 kcal/mol)

## COC(=O)c1ccc2nc(NC(C)=O)[nH]c2c1

ion formed: atom | deprotonation enthalpy (kcal/mol)
COC(=O)c1ccc2nc(NC(C)=O)[n-]c2c1: N | 329.2
COC(=O)c1ccc2nc([N-]C(C)=O)[nH]c2c1: N | 331.1
[CH2-]C(=O)Nc1nc2ccc(C(=O)OC)cc2[nH]1: C | 348.8

## COC(=O)c1ccc2nc(S(C)(=O)=O)[nH]c2c1

COC(=O)c1ccc2nc(S(C)(=O)=O)[n-]c2c1: N | 322.1
[CH2-]S(=O)(=O)c1nc2ccc(C(=O)OC)cc2[nH]1: C | 350.4

## COC(=O)c1ccc2nc(S)[nH]c2c1

COC(=O)c1ccc2nc([S-])[nH]c2c1: S | 321.2
COC(=O)c1ccc2nc(S)[n-]c2c1: N | 328.2

## COC(=O)c1ccc2nc(SC)[nH]c2c1

COC(=O)c1ccc2nc(SC)[n-]c2c1: N | 330.9